Bond lengths and angles (calculated, isolated molecules, atoms numbered as in the SMILES, hydrogens last)

Cc1ccc(CC(=O)O/N=C/C(C)C)cc1:

bond,length (Å)
C1-C2,1.503
C2:C3,1.394
C3:C4,1.390
C4:C5,1.394
C5-C6,1.512
C6-C7,1.509
C7=O8,1.198
C7-O9,1.367
O9-N10,1.419
N10=C11,1.272
C11-C12,1.493
C12-C13,1.527
C12-C14,1.528
C5:C15,1.392
C15:C16,1.390
C16:C2,1.394

angle,value (degrees)
C1-C2-C3,121.0
C1-C2-C16,121.0
C3-C2-C16,118.1
C2-C3-C4,121.1
C3-C4-C5,120.6
C4-C5-C6,120.1
C4-C5-C15,118.6
C6-C5-C15,121.2
C5-C6-C7,111.0
C6-C7-O8,124.5
C6-C7-O9,118.2
O8-C7-O9,117.2
C7-O9-N10,113.8
O9-N10-C11,109.3

CC(C)(C)[C@@H](C(=O)[C@H]1O[C@H]1[Si](C)(C)C)c1ccc([N+](=O)[O-])nc1:

bond,length (Å)
C1-C2,1.526
C2-C3,1.529
C2-C4,1.527
C2-C5,1.566
C5-C6,1.524
C6=O7,1.211
C6-C8,1.499
C8-O9,1.406
O9-C10,1.447
C10-Si11,1.902
Si11-C12,1.867
Si11-C13,1.868
Si11-C14,1.856
C5-C15,1.507
C15:C16,1.396
C16:C17,1.388
C17:C18,1.384
C18-N19,1.488
N19=O20,1.213
N19-O21,1.225
C18:N22,1.314
N22:C23,1.332
C10-C8,1.489
C23:C15,1.397

angle,value (degrees)
C1-C2-C3,109.1
C1-C2-C4,109.3
C1-C2-C5,112.5
C3-C2-C4,108.9
C3-C2-C5,108.6
C4-C2-C5,108.3
C2-C5-C6,110.9
C2-C5-C15,114.5
C6-C5-C15,111.6
C5-C6-O7,122.9
C5-C6-C8,115.7
O7-C6-C8,121.4
C6-C8-O9,117.1
C6-C8-C10,119.9

CS(=O)(=O)c1cccc([C@@H]2CO2)c1:

bond,length (Å)
C1-S2,1.767
S2=O3,1.433
S2=O4,1.433
S2-C5,1.766
C5:C6,1.392
C6:C7,1.389
C7:C8,1.391
C8:C9,1.393
C9-C10,1.484
C10-C11,1.467
C11-O12,1.427
C9:C13,1.393
C13:C5,1.388
O12-C10,1.427

angle,value (degrees)
C1-S2-O3,107.7
C1-S2-O4,107.8
C1-S2-C5,103.2
O3-S2-O4,120.7
O3-S2-C5,108.1
O4-S2-C5,108.0
S2-C5-C6,119.3
S2-C5-C13,118.9
C6-C5-C13,121.8
C5-C6-C7,118.7
C6-C7-C8,120.1
C7-C8-C9,120.8
C8-C9-C10,120.1
C8-C9-C13,119.4